Relaxed molecules: calculated positions (Å); atoms in the order of the SMILES, hydrogens last

C1: at (-5.982, 0.964, 1.386)
C2: at (-4.982, 0.955, 0.712)
C3: at (-3.772, 0.938, -0.106)
C4: at (-2.642, 0.100, 0.457)
C5: at (-2.851, -0.872, 1.428)
C6: at (-1.781, -1.631, 1.892)
C7: at (-0.502, -1.426, 1.395)
C8: at (-0.272, -0.452, 0.418)
C9: at (1.085, -0.222, -0.121)
C10: at (1.281, 0.051, -1.476)
C11: at (2.555, 0.273, -1.982)
C12: at (3.676, 0.231, -1.155)
C13: at (5.058, 0.444, -1.704)
C14: at (3.479, -0.040, 0.200)
C15: at (2.207, -0.265, 0.709)
C16: at (-1.354, 0.301, -0.037)
H17: at (-6.862, 0.980, 1.978)
H18: at (-3.424, 1.963, -0.242)
H19: at (-4.030, 0.566, -1.100)
H20: at (-3.845, -1.028, 1.825)
H21: at (-1.949, -2.391, 2.643)
H22: at (0.320, -2.033, 1.747)
H23: at (0.430, 0.068, -2.144)
H24: at (2.682, 0.477, -3.038)
H25: at (5.025, 0.986, -2.648)
H26: at (5.673, 1.009, -1.007)
H27: at (5.555, -0.510, -1.885)
H28: at (4.332, -0.065, 0.866)
H29: at (2.080, -0.450, 1.767)
H30: at (-1.184, 1.078, -0.772)

Bonds of each atom but hydrogen, with their lengths:
C1: C2 1.206, H17 1.061
C2: C1 1.206, C3 1.461
C3: C2 1.461, C4 1.515, H18 1.091, H19 1.092
C4: C3 1.515, C5 1.390, C16 1.394
C5: C4 1.390, C6 1.392, H20 1.082
C6: C5 1.392, C7 1.387, H21 1.082
C7: C6 1.387, C8 1.399, H22 1.081
C8: C7 1.399, C9 1.478, C16 1.395
C9: C8 1.478, C10 1.396, C15 1.396
C10: C9 1.396, C11 1.389, H23 1.082
C11: C10 1.389, C12 1.394, H24 1.083
C12: C11 1.394, C13 1.502, C14 1.396
C13: C12 1.502, H25 1.089, H26 1.088, H27 1.091
C14: C12 1.396, C15 1.388, H28 1.082
C15: C9 1.396, C14 1.388, H29 1.082
C16: C4 1.394, C8 1.395, H30 1.083

Triple bond: C1#C2
Aromatic bonds: C4:C5, C4:C16, C5:C6, C6:C7, C7:C8, C8:C16, C9:C10, C9:C15, C10:C11, C11:C12, C12:C14, C14:C15

SMILES: C#CCc1cccc(-c2ccc(C)cc2)c1


O1: at (3.593, 1.256, -3.302)
C2: at (3.257, 1.225, -1.927)
C3: at (2.056, 0.390, -1.657)
C4: at (0.799, 0.653, -1.230)
C5: at (0.164, -0.622, -1.229)
C6: at (-1.237, -0.959, -0.835)
C7: at (-1.518, -0.588, 0.601)
C8: at (-0.795, -1.193, 1.631)
C9: at (-1.035, -0.853, 2.955)
C10: at (-2.000, 0.102, 3.269)
C11: at (-2.721, 0.710, 2.250)
C12: at (-2.481, 0.364, 0.923)
N13: at (0.982, -1.566, -1.621)
O14: at (2.195, -0.928, -1.893)
H15: at (3.746, 0.354, -3.590)
H16: at (4.094, 0.862, -1.326)
H17: at (3.044, 2.250, -1.634)
H18: at (0.380, 1.604, -0.953)
H19: at (-1.931, -0.433, -1.490)
H20: at (-1.382, -2.028, -0.990)
H21: at (-0.040, -1.929, 1.387)
H22: at (-0.469, -1.330, 3.743)
H23: at (-2.185, 0.369, 4.300)
H24: at (-3.472, 1.451, 2.485)
H25: at (-3.047, 0.838, 0.132)

Bonds of each atom but hydrogen, with their lengths:
O1: C2 1.416, H15 0.959
C2: O1 1.416, C3 1.487, H16 1.092, H17 1.087
C3: C2 1.487, C4 1.353, O14 1.346
C4: C3 1.353, C5 1.424, H18 1.075
C5: C4 1.424, C6 1.494, N13 1.309
C6: C5 1.494, C7 1.510, H19 1.090, H20 1.090
C7: C6 1.510, C8 1.396, C12 1.392
C8: C7 1.396, C9 1.388, H21 1.082
C9: C8 1.388, C10 1.394, H22 1.081
C10: C9 1.394, C11 1.388, H23 1.081
C11: C10 1.388, C12 1.392, H24 1.081
C12: C7 1.392, C11 1.392, H25 1.082
N13: C5 1.309, O14 1.397
O14: C3 1.346, N13 1.397

Aromatic bonds: C3:C4, C3:O14, C4:C5, C5:N13, C7:C8, C7:C12, C8:C9, C9:C10, C10:C11, C11:C12, N13:O14

SMILES: OCc1cc(Cc2ccccc2)no1